Bridge cut from magnesium oxide, Mg25O25, heated, 1.5 ps at each temperature, calculated

{"temperature (K)": "300", "bonds left from before heating": "100%", "pieces": "1", "outcome": "holds its shape"}
{"temperature (K)": "700", "bonds left from before heating": "98%", "pieces": "1", "outcome": "bends but holds"}
{"temperature (K)": "1100", "bonds left from before heating": "98%", "pieces": "1", "outcome": "bends but holds"}
{"temperature (K)": "1600", "bonds left from before heating": "92%", "pieces": "1", "outcome": "bends but holds"}
{"temperature (K)": "2200", "bonds left from before heating": "76%", "pieces": "1", "outcome": "rearranges"}

---

Mushroom cut from germanium, Ge38H36, heated, 1.5 ps at each temperature

| temperature (K) | bonds left from before heating | pieces | outcome |
| --- | --- | --- | --- |
| 300 | 100% | 1 | holds its shape |
| 700 | 100% | 1 | holds its shape |
| 1100 | 100% | 1 | holds its shape |
| 1600 | 100% | 1 | holds its shape |
| 2200 | 90% | 1 | bends but holds |